Computed reaction enthalpies from bond strengths (isolated molecules, 298.15 K, bond dissociation enthalpies in kcal/mol, machine-learned potential, ±0.5 kcal/mol)

C#Cc1cccc(C#C)n1 + CCl -> C + C#Cc1ccc(Cl)c(C#C)n1; broken H-C in C#Cc1cccc(C#C)n1 114.3, C-Cl in CCl 83.6; formed H-C in C 104.7, C-Cl in C#Cc1ccc(Cl)c(C#C)n1 96.4; ΔH 197.9 - 201.1 = -3.2 kcal/mol